Computed reaction enthalpies from bond strengths (isolated molecules, 298.15 K, bond dissociation enthalpies in kJ/mol, machine-learned potential, ±2 kJ/mol):

CC(=O)CC(C)(C)C(N)=O + C → CCC(C)=O + CC(C)C(N)=O; broken C-C in CC(=O)CC(C)(C)C(N)=O 319.2, C-H in C 438.0; formed C-C in CCC(C)=O 353.8, C-H in CC(C)C(N)=O 381.5; ΔH 757.2 - 735.3 = 21.9 kJ/mol

CC1NC(=O)C1c1ccc(F)cc1 + F → CC1NC(=O)C1F + Fc1ccccc1; broken C-C in CC1NC(=O)C1c1ccc(F)cc1 437.4, F-H in F 570.3; formed C-F in CC1NC(=O)C1F 459.8, C-H in Fc1ccccc1 475.6; ΔH 1007.7 - 935.4 = 72.3 kJ/mol

C#CCCOCc1ccc(N)cc1 + [H][H] → Nc1ccc(CO)cc1 + C#CCC; broken O-C in C#CCCOCc1ccc(N)cc1 364.4, H-H in [H][H] 435.4; formed O-H in Nc1ccc(CO)cc1 440.4, C-H in C#CCC 428.2; ΔH 799.8 - 868.6 = -68.8 kJ/mol

OCCCc1ccccc1 + C → CO + CCCc1ccccc1; broken O-C in OCCCc1ccccc1 395.3, C-H in C 438.0; formed O-C in CO 384.1, C-H in CCCc1ccccc1 424.5; ΔH 833.3 - 808.6 = 24.7 kJ/mol